# Calculated bond lengths and angles of C=C(C)/C(O)=C\C(=O)C[C@H]1CO1 (gas phase, atoms numbered as in the SMILES, hydrogens last)

| bond | length (Å) |
| --- | --- |
| C1=C2 | 1.336 |
| C2-C3 | 1.499 |
| C2-C4 | 1.486 |
| C4-O5 | 1.357 |
| C4=C6 | 1.346 |
| C6-C7 | 1.463 |
| C7=O8 | 1.220 |
| C7-C9 | 1.516 |
| C9-C10 | 1.497 |
| C10-C11 | 1.457 |
| C11-O12 | 1.433 |
| O12-C10 | 1.431 |

| angle | value (degrees) |
| --- | --- |
| C1-C2-C3 | 123.6 |
| C1-C2-C4 | 118.6 |
| C3-C2-C4 | 117.6 |
| C2-C4-O5 | 114.7 |
| C2-C4-C6 | 127.7 |
| O5-C4-C6 | 117.7 |
| C4-C6-C7 | 124.2 |
| C6-C7-O8 | 124.1 |
| C6-C7-C9 | 115.0 |
| O8-C7-C9 | 120.9 |
| C7-C9-C10 | 112.7 |
| C9-C10-C11 | 121.2 |
| C9-C10-O12 | 115.2 |
| C11-C10-O12 | 59.5 |